Geometry and vibrations (calculated, isolated molecules, Å, at the energy minimum)

**O=S(=O)(N[C@]12CCCCO[C@@H]1NCNCC2)c1cnccn1, C13H21N5O3S**

43
O=S(=O)(N[C@]12CCCCO[C@@H]1NCNCC2)c1cnccn1
O -0.547 1.245 3.481
S -0.071 0.204 2.629
O 1.075 -0.575 2.974
N 0.120 0.845 1.184
C 0.825 0.307 0.008
C 2.260 0.852 -0.019
C 2.432 2.362 -0.180
C 2.033 2.884 -1.560
C 0.532 3.124 -1.696
O -0.257 2.205 -0.956
C 0.017 0.836 -1.205
N -1.215 0.157 -1.475
C -1.116 -0.957 -2.381
N -0.499 -2.142 -1.799
C 0.868 -1.929 -1.327
C 0.876 -1.231 0.033
C -1.416 -0.964 2.495
C -1.443 -2.080 3.328
N -2.456 -2.946 3.290
C -3.425 -2.678 2.415
C -3.385 -1.567 1.579
N -2.372 -0.700 1.613
H -0.381 1.710 1.034
H 2.794 0.349 -0.833
H 2.728 0.532 0.913
H 3.485 2.589 -0.009
H 1.872 2.886 0.598
H 2.381 2.182 -2.321
H 2.536 3.830 -1.769
H 0.271 4.097 -1.284
H 0.229 3.109 -2.748
H 0.638 0.740 -2.098
H -1.716 -0.073 -0.624
H -2.116 -1.239 -2.710
H -0.564 -0.593 -3.260
H -0.515 -2.892 -2.479
H 1.490 -1.388 -2.057
H 1.319 -2.912 -1.201
H 1.761 -1.528 0.595
H 0.016 -1.631 0.568
H -0.635 -2.274 4.018
H -4.255 -3.370 2.372
H -4.175 -1.374 0.866

Harmonic vibrations (cm^-1): 28, 30, 42, 79, 97, 110, 133, 148, 159, 190, 225, 251, 265, 268, 291, 311, 315, 326, 359, 360, 382, 395, 413, 436, 466, 497, 517, 527, 543, 560, 570, 599, 607, 628, 655, 728, 769, 774, 783, 797, 814, 842, 865, 867, 894, 937, 954, 966, 974, 980, 996, 1004, 1026, 1034, 1056, 1062, 1069, 1080, 1097, 1136, 1146, 1151, 1157, 1171, 1177, 1186, 1189, 1191, 1212, 1220, 1234, 1250, 1278, 1285, 1307, 1315, 1316, 1328, 1356, 1366, 1372, 1377, 1390, 1394, 1401, 1411, 1416, 1422, 1432, 1439, 1480, 1481, 1484, 1493, 1495, 1502, 1508, 1514, 1517, 1535, 1573, 1612, 2945, 2956, 3009, 3012, 3030, 3041, 3050, 3070, 3072, 3079, 3081, 3086, 3092, 3104, 3126, 3183, 3199, 3210, 3502, 3521, 3570
Zero-point energy: 946.9 kJ/mol
Entropy at 298.15 K (vibrations below 60 cm^-1 counted as 60): 587.6 J/(mol K)
Rotational constants (GHz): 0.425, 0.225, 0.186

**C=C/C=C/C=C/N, C6H9N**

16
C=C/C=C/C=C/N
C 0.181 2.832 2.321
C -0.313 1.693 1.816
C 0.247 0.998 0.678
C -0.268 -0.146 0.181
C 0.262 -0.859 -0.954
C -0.290 -1.995 -1.418
N 0.217 -2.774 -2.446
H 1.053 3.302 1.886
H -0.273 3.314 3.173
H -1.188 1.245 2.274
H 1.125 1.433 0.212
H -1.147 -0.569 0.659
H 1.145 -0.455 -1.438
H -1.169 -2.404 -0.937
H -0.463 -3.302 -2.964
H 0.882 -2.315 -3.045

Harmonic vibrations (cm^-1): 81, 110, 178, 220, 280, 337, 376, 412, 483, 587, 624, 659, 833, 876, 903, 937, 960, 984, 1033, 1061, 1162, 1198, 1232, 1289, 1316, 1327, 1338, 1376, 1460, 1631, 1659, 1680, 1712, 3133, 3140, 3145, 3148, 3153, 3175, 3243, 3574, 3685
Zero-point energy: 357.1 kJ/mol
Entropy at 298.15 K (vibrations below 60 cm^-1 counted as 60): 361.7 J/(mol K)
Rotational constants (GHz): 22.912, 0.819, 0.791

**O=Cc1cc(C=O)on1, C5H3NO3**

12
O=Cc1cc(C=O)on1
O -0.200 2.461 -2.021
C 0.525 2.230 -1.083
C 0.411 0.988 -0.291
C -0.493 -0.091 -0.449
C -0.131 -0.937 0.548
C -0.631 -2.250 0.985
O -1.554 -2.800 0.435
O 0.902 -0.419 1.252
N 1.238 0.798 0.715
H 1.313 2.924 -0.759
H -1.273 -0.212 -1.177
H -0.107 -2.692 1.845

Harmonic vibrations (cm^-1): 116, 124, 127, 193, 244, 334, 436, 540, 642, 656, 726, 797, 858, 982, 1005, 1011, 1012, 1032, 1143, 1253, 1386, 1416, 1481, 1486, 1625, 1757, 1767, 2995, 3003, 3296
Zero-point energy: 200.0 kJ/mol
Entropy at 298.15 K (vibrations below 60 cm^-1 counted as 60): 364.8 J/(mol K)
Rotational constants (GHz): 4.182, 1.009, 0.813

**O=C(O)Nc1ccc(Cl)cc1, C7H6ClNO2**

17
O=C(O)Nc1ccc(Cl)cc1
O 2.417 -0.853 1.452
C 2.361 -1.026 0.260
O 3.357 -1.599 -0.458
N 1.340 -0.701 -0.576
C 0.120 -0.093 -0.240
C -0.779 0.143 -1.282
C -2.005 0.739 -1.037
C -2.336 1.102 0.261
Cl -3.866 1.846 0.577
C -1.452 0.872 1.304
C -0.220 0.274 1.061
H 4.047 -1.808 0.181
H 1.486 -0.929 -1.543
H -0.516 -0.141 -2.293
H -2.699 0.920 -1.844
H -1.722 1.160 2.309
H 0.469 0.095 1.868

Harmonic vibrations (cm^-1): 38, 62, 144, 148, 270, 310, 339, 380, 416, 491, 492, 510, 555, 628, 654, 714, 735, 778, 823, 853, 868, 953, 986, 1030, 1036, 1123, 1134, 1178, 1199, 1265, 1318, 1330, 1358, 1439, 1534, 1580, 1641, 1654, 1818, 3176, 3211, 3215, 3253, 3644, 3818
Zero-point energy: 323.6 kJ/mol
Entropy at 298.15 K (vibrations below 60 cm^-1 counted as 60): 409.4 J/(mol K)
Rotational constants (GHz): 3.659, 0.404, 0.364

**C[S@](=O)/C=C/c1cccs1, C7H8OS2**

18
C[S@](=O)/C=C/c1cccs1
C -0.545 1.981 2.995
S -0.358 0.193 2.912
O 1.081 -0.094 3.111
C -0.687 0.047 1.178
C 0.270 -0.433 0.378
C 0.150 -0.670 -1.046
C 1.133 -1.158 -1.872
C 0.715 -1.279 -3.223
C -0.579 -0.881 -3.402
S -1.294 -0.359 -1.936
H 0.203 2.430 2.346
H -1.552 2.254 2.684
H -0.381 2.267 4.031
H -1.693 0.291 0.857
H 1.229 -0.663 0.832
H 2.117 -1.417 -1.511
H 1.342 -1.642 -4.022
H -1.150 -0.867 -4.314

Harmonic vibrations (cm^-1): 40, 76, 95, 126, 184, 229, 268, 318, 359, 399, 461, 508, 581, 618, 685, 710, 712, 755, 782, 795, 851, 874, 920, 950, 974, 987, 1063, 1100, 1118, 1183, 1239, 1269, 1312, 1329, 1387, 1453, 1470, 1471, 1558, 1660, 3043, 3151, 3153, 3160, 3170, 3212, 3228, 3255
Zero-point energy: 348.4 kJ/mol
Entropy at 298.15 K (vibrations below 60 cm^-1 counted as 60): 424.5 J/(mol K)
Rotational constants (GHz): 2.912, 0.439, 0.398

**C[S@](=O)/C=C\c1cccs1, C7H8OS2**

18
C[S@](=O)/C=C\c1cccs1
C -1.159 -2.297 -0.600
S -1.763 -1.188 0.687
O -3.161 -1.582 0.969
C -1.865 0.249 -0.351
C -0.909 1.163 -0.573
C 0.459 1.189 -0.089
C 1.187 0.298 0.670
C 2.505 0.743 0.932
C 2.773 1.959 0.365
S 1.424 2.565 -0.482
H -1.896 -2.320 -1.399
H -0.197 -1.936 -0.963
H -1.055 -3.280 -0.149
H -2.859 0.359 -0.770
H -1.186 1.999 -1.207
H 0.790 -0.633 1.043
H 3.224 0.188 1.513
H 3.689 2.523 0.404

Harmonic vibrations (cm^-1): 17, 63, 112, 157, 202, 230, 261, 290, 344, 434, 520, 524, 574, 588, 677, 696, 715, 729, 761, 843, 860, 875, 922, 952, 970, 973, 1070, 1095, 1111, 1143, 1184, 1288, 1326, 1387, 1398, 1453, 1462, 1471, 1560, 1640, 3041, 3149, 3149, 3156, 3173, 3221, 3234, 3257
Zero-point energy: 348.4 kJ/mol
Entropy at 298.15 K (vibrations below 60 cm^-1 counted as 60): 421.9 J/(mol K)
Rotational constants (GHz): 2.561, 0.509, 0.461